**Computed proton affinities (gas phase, 298.15 K, from a machine-learned potential, ±0.5 kcal/mol)**

CCC(=O)C(=O)CO

ion formed	atom	proton affinity (kcal/mol)
CCC(=[OH+])C(=O)CO	O	191.7

CCc1cccc2ccc(S)cc12

ion formed	atom	proton affinity (kcal/mol)
CCc1cccc2ccc([SH2+])cc12	S	192.3

COC(=O)c1ccc2ccc(CN)nc2c1

ion formed	atom	proton affinity (kcal/mol)
COC(=O)c1ccc2ccc(CN)[nH+]c2c1	N	236.7
COC(=O)c1ccc2ccc(C[NH3+])nc2c1	N	229.0
COC(=[OH+])c1ccc2ccc(CN)nc2c1	O	206.2
C[OH+]C(=O)c1ccc2ccc(CN)nc2c1	O	185.5

Fc1ccncc1F

ion formed	atom	proton affinity (kcal/mol)
Fc1cc[nH+]cc1F	N	212.2

OCCN=CCC1CC1

ion formed	atom	proton affinity (kcal/mol)
OCC[NH+]=CCC1CC1	N	229.4

COC(=O)COCC(C)=O

ion formed	atom	proton affinity (kcal/mol)
COC(=[OH+])COCC(C)=O	O	216.1
COC(=O)C[OH+]CC(C)=O	O	200.8

N#CCOc1cccc(C#N)c1

ion formed	atom	proton affinity (kcal/mol)
N#CCOc1cccc(C#[NH+])c1	N	193.1
N#Cc1cccc(OCC#[NH+])c1	N	180.3
N#CC[OH+]c1cccc(C#N)c1	O	166.2